Calculated conformers (isolated molecules, atoms numbered as in the SMILES, hydrogens last, from a machine-learned potential, ±0.4 kJ/mol)

**N#CCC1=C[C@H](O)C1**

conformer: shape | relative energy (kJ/mol)
1: C2-C3-C4-C5 128°; C5-C6-O7-H13 -46° | 0.00
2: C2-C3-C4-C5 -122°; C5-C6-O7-H13 -45° | 0.92
3: C2-C3-C4-C5 -124°; C5-C6-O7-H13 177° | 2.86
4: C2-C3-C4-C5 129°; C5-C6-O7-H13 81° | 5.44
5: C2-C3-C4-C5 -173°; C5-C6-O7-H13 -46° | 5.85

**N#CCC1=C[C@H](c2ccc(F)cc2)C1**

1: C2-C3-C4-C5 122°; C5-C6-C7-C8 -44° | 0.00
2: C2-C3-C4-C5 -124°; C5-C6-C7-C8 142° | 0.71